## Isomers of C7H7NO (computed, isolated molecules, 298.15 K, from a machine-learned potential, ±0.8 kJ/mol)

isomer: ΔH relative to the lowest isomer listed (kJ/mol)
- C#C/C(=C/C=C)C(N)=O: 11.0
- C#C/C(=C\C=C)C(N)=O: 0.0